## Enthalpies of isomers, computed (isolated molecules, 298.15 K)

### C10H13N5O3S (±3 kJ/mol)

| isomer | enthalpy above the lowest of these (kJ/mol) |
| --- | --- |
| CC(=O)N[C@H](c1ncno1)n1cncc1SCCO | 0 |
| CS(=O)(=O)c1cn[nH]c1Oc1nc2c([nH]1)CCNC2 | 30 |
| NNc1nncnc1S[C@]12CCOC[C@H]1[C@@H]2C(=O)O | 138 |
| O=C(Oc1cnno1)[C@H]1N[C@H]2N[C@@H]3CCS[C@@H]3[C@@H]2N1 | 177 |
| CNc1c(S(C)(=O)=O)ccc2nc(NOC)nnc12 | 195 |
| C#C[C@H]1NC[C@H](OC)[C@@H]1N(C[N+](=O)[O-])c1ncns1 | 415 |

### C12H11N3O2 (±3 kJ/mol)

| isomer | enthalpy above the lowest of these (kJ/mol) |
| --- | --- |
| CC(=O)Nc1ccc2c(C(N)=O)nccc2c1 | 0 |
| CC(=O)Nc1cncc2cc(C(C)=O)ncc12 | 100 |
| Cc1cc(N)cc(C(=O)Oc2ncccn2)c1 | 101 |
| ONc1ccc(/N=C(\O)c2cccnc2)cc1 | 309 |
| O=[N+]([O-])c1cccc(CNc2ccccn2)c1 | 393 |
| Cc1cc2c(/C=N/O)ccnc2cc1/C=N/O | 417 |
| O=[N+]([O-])[C@H]1CCc2c(ccc3nnccc23)C1 | 439 |
| NN(C#COCc1ccccc1)c1ccon1 | 665 |

### C17H25N5O (±1.4 kJ/mol)

| isomer | enthalpy above the lowest of these (kJ/mol) |
| --- | --- |
| C[C@H]1CCNC[C@@H]1/C=C\NC(=O)[C@H]1CCc2cnnnc2CC1 | 0 |
| C[C@H]1CCNC[C@H]1/C=C/NC(=O)[C@@H]1CCc2cnnnc2CC1 | 0 |
| C[C@H]1CCNC[C@H]1/C=C\NC(=O)[C@H]1CCc2cnnnc2CC1 | 7 |
| C[C@H]1CCNC[C@H]1/C=C/NC(=O)[C@H]1CCc2cnnnc2CC1 | 11 |